## Enthalpies of homolysis (calculated, gas phase, 298.15 K, from a machine-learned potential, ±2 kJ/mol)

### CS(=O)N1CC1c1ccc(F)cc1

bond: radicals formed; enthalpy of homolysis (kJ/mol)
C-S: methyl radical ([CH3]) + O=[S]N1CC1c1ccc(F)cc1; 236.3
N-S: C[S]=O + Fc1ccc(C2C[N]2)cc1; 225.7
C-C: CS(=O)N1[CH]C1 + Fc1cc[c]cc1; 469.4
C-F: CS(=O)N1CC1c1cc[c]cc1 + fluorine atom ([F]); 529.8
C-H: [CH2]S(=O)N1CC1c1ccc(F)cc1 + hydrogen atom ([H]); 432.4
C-H: CS(=O)N1[CH]C1c1ccc(F)cc1 + hydrogen atom ([H]); 442.6
C-H: CS(=O)N1C[C]1c1ccc(F)cc1 + hydrogen atom ([H]); 410.7
C-H: CS(=O)N1CC1c1[c]cc(F)cc1 + hydrogen atom ([H]); 474.4
C-H: CS(=O)N1CC1c1c[c]c(F)cc1 + hydrogen atom ([H]); 481.7

### CCc1csc(CN)n1

C-C: methyl radical ([CH3]) + [CH2]c1csc(CN)n1; 327.0
C-C: ethyl radical ([CH2]C) + NCc1n[c]cs1; 442.1
C-C: CCc1cs[c]n1 + [CH2]N; 402.0
C-N: [CH2]c1nc(CC)cs1 + amino radical ([NH2]); 302.5
C-H: [CH2]Cc1csc(CN)n1 + hydrogen atom ([H]); 426.7
C-H: C[CH]c1csc(CN)n1 + hydrogen atom ([H]); 366.9
C-H: CCc1[c]sc(CN)n1 + hydrogen atom ([H]); 493.9
C-H: CCc1csc([CH]N)n1 + hydrogen atom ([H]); 321.0
N-H: CCc1csc(C[NH])n1 + hydrogen atom ([H]); 420.6

### O=CCS(=O)(=O)NCO

C-C: formyl radical ([CH]=O) + [CH2]S(=O)(=O)NCO; 347.4
C-S: [CH2]C=O + O=[S](=O)NCO; 280.0
N-S: O=CC[S](=O)=O + [NH]CO; 327.3
C-N: [NH]S(=O)(=O)CC=O + [CH2]O; 388.4
C-O: [CH2]NS(=O)(=O)CC=O + hydroxyl radical ([OH]); 399.6
C-H: O=[C]CS(=O)(=O)NCO + hydrogen atom ([H]); 379.6
C-H: O=C[CH]S(=O)(=O)NCO + hydrogen atom ([H]); 410.8
N-H: O=CCS(=O)(=O)[N]CO + hydrogen atom ([H]); 445.5
C-H: O=CCS(=O)(=O)N[CH]O + hydrogen atom ([H]); 399.9
O-H: [O]CNS(=O)(=O)CC=O + hydrogen atom ([H]); 457.7

### C=CC(O)C(O)CN

C-C: vinyl radical ([CH]=C) + NCC(O)[CH]O; 406.3
C-O: C=C[CH]C(O)CN + hydroxyl radical ([OH]); 353.8
C-C: C=C[CH]O + NC[CH]O; 288.5
C-O: C=CC(O)[CH]CN + hydroxyl radical ([OH]); 413.3
C-C: C=CC(O)[CH]O + [CH2]N; 344.9
C-N: [CH2]C(O)C(O)C=C + amino radical ([NH2]); 372.5
C-H: [CH]=CC(O)C(O)CN + hydrogen atom ([H]); 467.6
C-H: C=[C]C(O)C(O)CN + hydrogen atom ([H]); 458.5
C-H: C=C[C](O)C(O)CN + hydrogen atom ([H]); 332.4
O-H: C=CC([O])C(O)CN + hydrogen atom ([H]); 447.4
C-H: C=CC(O)[C](O)CN + hydrogen atom ([H]); 395.3
O-H: C=CC(O)C([O])CN + hydrogen atom ([H]); 451.2
C-H: C=CC(O)C(O)[CH]N + hydrogen atom ([H]); 389.0
N-H: C=CC(O)C(O)C[NH] + hydrogen atom ([H]); 422.3

### O=C(Nc1ccc2ccccc2c1)C1CCCCNC1

C-N: O=[C]C1CCCCNC1 + [NH]c1ccc2ccccc2c1; 343.8
C-N: [NH]C(=O)C1CCCCNC1 + [c]1ccc2ccccc2c1; 463.9
C-C: O=[C]Nc1ccc2ccccc2c1 + [CH]1CCCCNC1; 354.0
N-H: O=C([N]c1ccc2ccccc2c1)C1CCCCNC1 + hydrogen atom ([H]); 392.9
C-H: O=C(Nc1[c]cc2ccccc2c1)C1CCCCNC1 + hydrogen atom ([H]); 471.0
C-H: O=C(Nc1c[c]c2ccccc2c1)C1CCCCNC1 + hydrogen atom ([H]); 473.7
C-H: O=C(Nc1ccc2[c]cccc2c1)C1CCCCNC1 + hydrogen atom ([H]); 472.7
C-H: O=C(Nc1ccc2c[c]ccc2c1)C1CCCCNC1 + hydrogen atom ([H]); 457.6
C-H: O=C(Nc1ccc2cc[c]cc2c1)C1CCCCNC1 + hydrogen atom ([H]); 471.6
C-H: O=C(Nc1ccc2ccc[c]c2c1)C1CCCCNC1 + hydrogen atom ([H]); 474.5
C-H: O=C(Nc1[c]c2ccccc2cc1)C1CCCCNC1 + hydrogen atom ([H]); 469.1
C-H: O=C(Nc1ccc2ccccc2c1)[C]1CCCCNC1 + hydrogen atom ([H]); 373.3
C-H: O=C(Nc1ccc2ccccc2c1)C1[CH]CCCNC1 + hydrogen atom ([H]); 406.2
C-H: O=C(Nc1ccc2ccccc2c1)C1C[CH]CCNC1 + hydrogen atom ([H]); 397.1
C-H: O=C(Nc1ccc2ccccc2c1)C1CC[CH]CNC1 + hydrogen atom ([H]); 410.0
C-H: O=C(Nc1ccc2ccccc2c1)C1CCC[CH]NC1 + hydrogen atom ([H]); 374.7
N-H: O=C(Nc1ccc2ccccc2c1)C1CCCC[N]C1 + hydrogen atom ([H]); 385.0
C-H: O=C(Nc1ccc2ccccc2c1)C1[CH]NCCCC1 + hydrogen atom ([H]); 375.0

### NCOCBr

C-N: amino radical ([NH2]) + [CH2]OCBr; 377.1
C-O: [CH2]N + [O]CBr; 353.9
C-O: NC[O] + [CH2]Br; 363.5
C-Br: [CH2]OCN + bromine atom ([Br]); 288.9
N-H: [NH]COCBr + hydrogen atom ([H]); 427.4
C-H: N[CH]OCBr + hydrogen atom ([H]); 404.2
C-H: NCO[CH]Br + hydrogen atom ([H]); 404.5

### SC1CCCCO1

C-S: sulfanyl radical ([SH]) + [CH]1CCCCO1; 304.2
S-H: [S]C1CCCCO1 + hydrogen atom ([H]); 366.3
C-H: S[C]1CCCCO1 + hydrogen atom ([H]); 387.9
C-H: SC1[CH]CCCO1 + hydrogen atom ([H]); 413.6
C-H: SC1C[CH]CCO1 + hydrogen atom ([H]); 414.8
C-H: SC1CC[CH]CO1 + hydrogen atom ([H]); 419.0
C-H: SC1CCC[CH]O1 + hydrogen atom ([H]); 405.5